Calculated heats of reaction (isolated molecules, 298.15 K, from a machine-learned potential, ±0.02 eV)

reaction: type | reaction enthalpy (eV) | ΔG (eV) | log10 K
NCCC1CO1 + ClCl → NC(Cl)CC1CO1 + Cl: chlorination of a saturated carbon | -1.587 | -1.554 | 26.3
NCCC1CO1 + C → CC1CO1 + CCN: exchange of groups with methane | 0.121 | 0.028 | -0.5
NCCC1CO1 + ClCl → NCCC1(Cl)CO1 + Cl: chlorination of a saturated carbon | -1.404 | -1.377 | 23.3
NCCC1CO1 + O → NCCC(O)CO: opening of the epoxide with water | -1.120 | -0.630 | 10.6
NCCC1CO1 + C → CCC1CO1 + CN: exchange of groups with methane | 0.199 | 0.107 | -1.8